Relaxed molecules: calculated positions (Å); atoms in the order of the SMILES, hydrogens last

**CO[C@@H](C=O)/C=C\C(C)=O**

Bonds of each atom but hydrogen, with their lengths:
C1: O2 1.416, H11 1.085, H12 1.094, H13 1.090
O2: C1 1.416, C3 1.400
C3: O2 1.400, C4 1.531, C6 1.498, H14 1.097
C4: C3 1.531, O5 1.203, H15 1.101
O5: C4 1.203
C6: C3 1.498, C7 1.340, H16 1.083
C7: C6 1.340, C8 1.483, H17 1.082
C8: C7 1.483, C9 1.505, O10 1.218
C9: C8 1.505, H18 1.085, H19 1.090, H20 1.090
O10: C8 1.218

Angles: C1–O2–C3 113°, O2–C3–C4 113°, O2–C3–C6 107°, C4–C3–C6 108°, C3–C4–O5 123°, C3–C6–C7 128°, C6–C7–C8 124°, C7–C8–C9 116°, C7–C8–O10 122°, C9–C8–O10 122°

atom x y z
C1 -1.117 0.263 3.108
O2 -1.443 -0.282 1.842
C3 -0.363 -0.270 0.951
C4 0.694 -1.328 1.280
O5 0.584 -2.113 2.185
C6 -0.917 -0.579 -0.406
C7 -0.382 -0.274 -1.596
C8 0.862 0.513 -1.779
C9 1.122 1.020 -3.172
O10 1.626 0.742 -0.859
H11 -2.032 0.265 3.691
H12 -0.754 1.290 3.002
H13 -0.366 -0.339 3.619
H14 0.151 0.699 0.944
H15 1.566 -1.319 0.608
H16 -1.850 -1.127 -0.370
H17 -0.911 -0.566 -2.493
H18 2.032 1.611 -3.186
H19 1.217 0.176 -3.855
H20 0.280 1.621 -3.516

**C[S@@](=O)NC(=O)NCC#N**

Bonds of each atom but hydrogen, with their lengths:
C1: S2 1.788, H11 1.087, H12 1.087, H13 1.089
S2: C1 1.788, O3 1.463, N4 1.688
O3: S2 1.463
N4: S2 1.688, C5 1.400, H14 1.014
C5: N4 1.400, O6 1.211, N7 1.365
O6: C5 1.211
N7: C5 1.365, C8 1.441, H15 1.006
C8: N7 1.441, C9 1.472, H16 1.087, H17 1.088
C9: C8 1.472, N10 1.155
N10: C9 1.155

Angles: C1–S2–O3 106°, C1–S2–N4 94°, O3–S2–N4 111°, S2–N4–C5 122°, N4–C5–O6 121°, N4–C5–N7 115°, O6–C5–N7 124°, C5–N7–C8 119°, N7–C8–C9 113°, C8–C9–N10 178°

atom x y z
C1 -2.402 1.518 1.407
S2 -1.008 0.405 1.527
O3 -1.416 -0.662 2.441
N4 -1.111 -0.098 -0.081
C5 -0.058 -0.758 -0.726
O6 -0.264 -1.485 -1.672
N7 1.183 -0.507 -0.216
C8 2.341 -1.002 -0.917
C9 2.928 0.003 -1.819
N10 3.391 0.815 -2.498
H11 -2.179 2.308 0.695
H12 -2.557 1.922 2.404
H13 -3.276 0.943 1.104
H14 -2.006 -0.468 -0.380
H15 1.301 0.249 0.437
H16 2.031 -1.865 -1.501
H17 3.102 -1.316 -0.206

**COc1ccc(C(=O)C(=O)C(C)(C)C)cc1**

Bonds of each atom but hydrogen, with their lengths:
C1: O2 1.417, H17 1.090, H18 1.084, H19 1.091
O2: C1 1.417, C3 1.352
C3: O2 1.352, C4 1.393, C16 1.401
C4: C3 1.393, C5 1.391, H20 1.078
C5: C4 1.391, C6 1.392, H21 1.079
C6: C5 1.392, C7 1.476, C15 1.403
C7: C6 1.476, O8 1.219, C9 1.533
O8: C7 1.219
C9: C7 1.533, O10 1.213, C11 1.523
O10: C9 1.213
C11: C9 1.523, C12 1.535, C13 1.524, C14 1.530
C12: C11 1.535, H22 1.087, H23 1.090, H24 1.091
C13: C11 1.524, H25 1.087, H26 1.089, H27 1.089
C14: C11 1.530, H28 1.089, H29 1.091, H30 1.090
C15: C6 1.403, C16 1.377, H31 1.081
C16: C3 1.401, C15 1.377, H32 1.081

Angles: C1–O2–C3 117°, O2–C3–C4 124°, O2–C3–C16 116°, C4–C3–C16 120°, C3–C4–C5 119°, C4–C5–C6 121°, C5–C6–C7 123°, C5–C6–C15 119°, C7–C6–C15 118°, C6–C7–O8 123°, C6–C7–C9 119°, O8–C7–C9 118°, C7–C9–O10 118°, C7–C9–C11 118°, O10–C9–C11 123°, C9–C11–C12 108°, C9–C11–C13 109°, C9–C11–C14 110°, C12–C11–C13 110°, C12–C11–C14 110°, C13–C11–C14 110°, C6–C15–C16 121°, C3–C16–C15 120°

atom x y z
C1 4.257 -3.284 0.878
O2 4.218 -1.918 1.253
C3 3.164 -1.188 0.824
C4 2.119 -1.695 0.055
C5 1.083 -0.851 -0.332
C6 1.080 0.491 0.039
C7 -0.014 1.413 -0.322
O8 -0.017 2.592 -0.013
C9 -1.191 0.878 -1.146
O10 -0.956 0.397 -2.234
C11 -2.598 1.038 -0.586
C12 -3.063 2.474 -0.863
C13 -3.521 0.052 -1.293
C14 -2.589 0.772 0.921
C15 2.138 0.987 0.815
C16 3.168 0.160 1.205
H17 4.289 -3.392 -0.206
H18 5.167 -3.684 1.311
H19 3.396 -3.823 1.275
H20 2.101 -2.729 -0.251
H21 0.287 -1.246 -0.944
H22 -2.418 3.200 -0.374
H23 -3.067 2.674 -1.934
H24 -4.081 2.593 -0.489
H25 -3.522 0.221 -2.367
H26 -4.536 0.176 -0.917
H27 -3.211 -0.977 -1.114
H28 -1.972 1.495 1.452
H29 -2.223 -0.231 1.145
H30 -3.606 0.850 1.305
H31 2.126 2.029 1.102
H32 3.990 0.525 1.804

**N#Cc1ccc([C@@H](C=O)CBr)cc1**

Bonds of each atom but hydrogen, with their lengths:
N1: C2 1.157
C2: N1 1.157, C3 1.434
C3: C2 1.434, C4 1.396, C13 1.396
C4: C3 1.396, C5 1.388, H14 1.080
C5: C4 1.388, C6 1.393, H15 1.081
C6: C5 1.393, C7 1.511, C12 1.396
C7: C6 1.511, C8 1.518, C10 1.519, H16 1.092
C8: C7 1.518, O9 1.206, H17 1.104
O9: C8 1.206
C10: C7 1.519, Br11 1.941, H18 1.084, H19 1.085
Br11: C10 1.941
C12: C6 1.396, C13 1.386, H20 1.082
C13: C3 1.396, C12 1.386, H21 1.080

Angles: N1–C2–C3 180°, C2–C3–C4 120°, C2–C3–C13 120°, C4–C3–C13 120°, C3–C4–C5 120°, C4–C5–C6 121°, C5–C6–C7 121°, C5–C6–C12 119°, C7–C6–C12 120°, C6–C7–C8 109°, C6–C7–C10 113°, C8–C7–C10 110°, C7–C8–O9 124°, C7–C10–Br11 111°, C6–C12–C13 121°, C3–C13–C12 120°

atom x y z
N1 -3.481 -0.439 -3.749
C2 -2.689 -0.292 -2.918
C3 -1.711 -0.108 -1.885
C4 -0.735 0.881 -2.020
C5 0.203 1.059 -1.013
C6 0.183 0.259 0.127
C7 1.210 0.439 1.221
C8 0.483 0.632 2.539
O9 0.581 -0.118 3.478
C10 2.182 -0.723 1.328
Br11 3.274 -0.854 -0.271
C12 -0.797 -0.728 0.251
C13 -1.742 -0.914 -0.746
H14 -0.716 1.498 -2.906
H15 0.966 1.818 -1.119
H16 1.763 1.360 1.024
H17 -0.175 1.518 2.582
H18 2.865 -0.592 2.160
H19 1.667 -1.672 1.430
H20 -0.827 -1.352 1.135
H21 -2.502 -1.675 -0.649